# Effects of one substituent (calculated, gas phase, 298.15 K, ±0.5 kcal/mol)

## Bond dissociation enthalpy

substituent: molecule, product, bond dissociation enthalpy (kcal/mol)
acetamido: CC(=O)Nc1cccc(N)c1, CC(=O)Nc1[c]ccc(N)c1 + [H], 114.0
methoxycarbonyl: COC(=O)c1cccc(N)c1, COC(=O)c1[c]ccc(N)c1 + [H], 114.6
acetoxy: CC(=O)Oc1cccc(N)c1, CC(=O)Oc1[c]ccc(N)c1 + [H], 114.9
ethyl: CCc1cccc(N)c1, CCc1[c]ccc(N)c1 + [H], 113.5
nitro: Nc1cccc([N+](=O)[O-])c1, Nc1cc[c]c([N+](=O)[O-])c1 + [H], 116.5
mercapto: Nc1cccc(S)c1, Nc1cc[c]c(S)c1 + [H], 113.9
benzyl: Nc1cccc(Cc2ccccc2)c1, Nc1cc[c]c(Cc2ccccc2)c1 + [H], 113.6
tert-butyl: CC(C)(C)c1cccc(N)c1, CC(C)(C)c1[c]ccc(N)c1 + [H], 112.3
chloro: Nc1cccc(Cl)c1, Nc1cc[c]c(Cl)c1 + [H], 115.5
acetyl: CC(=O)c1cccc(N)c1, CC(=O)c1[c]ccc(N)c1 + [H], 112.9
formyl: Nc1cccc(C=O)c1, Nc1cc[c]c(C=O)c1 + [H], 114.4
hydroxy: Nc1cccc(O)c1, Nc1cc[c]c(O)c1 + [H], 114.3
trifluoromethyl: Nc1cccc(C(F)(F)F)c1, Nc1cc[c]c(C(F)(F)F)c1 + [H], 115.2
aminomethyl: NCc1cccc(N)c1, NCc1[c]ccc(N)c1 + [H], 113.5
cyclopropyl: Nc1cccc(C2CC2)c1, Nc1cc[c]c(C2CC2)c1 + [H], 113.1
H: aniline (Nc1ccccc1), Nc1cc[c]cc1 + [H], 113.6
carboxy: Nc1cccc(C(=O)O)c1, Nc1cc[c]c(C(=O)O)c1 + [H], 114.8
methoxy: COc1cccc(N)c1, COc1[c]ccc(N)c1 + [H], 113.6
methylthio: CSc1cccc(N)c1, CSc1[c]ccc(N)c1 + [H], 112.2
isopropyl: CC(C)c1cccc(N)c1, CC(C)c1[c]ccc(N)c1 + [H], 113.0

substituent: molecule, product, bond dissociation enthalpy (kcal/mol)
ethyl: CCCOC(=O)OCCC, [CH2]CC + CCCOC([O])=O, 89.8
acetamido: CCCOC(=O)OCNC(C)=O, CCCOC([O])=O + [CH2]NC(C)=O, 86.6
H: CCCOC(=O)OC, CCCOC([O])=O + [CH3], 87.6
propynyl: CC#CCOC(=O)OCCC, [CH2]C#CC + CCCOC([O])=O, 74.7
4-pyridyl: CCCOC(=O)OCc1ccncc1, CCCOC([O])=O + [CH2]c1ccncc1, 76.7
acetyl: CCCOC(=O)OCC(C)=O, CCCOC([O])=O + [CH2]C(C)=O, 82.1
isopropenyl: C=C(C)COC(=O)OCCC, [CH2]C(=C)C + CCCOC([O])=O, 75.7

## Hydrolysis of the C(=O)-O bond with O

substituent: molecule, product, reaction enthalpy (kcal/mol)
hydroxy: COCC(O)OC(C)=O, CC(=O)O + COCC(O)O, 2.3
ethyl: CCC(COC)OC(C)=O, CC(=O)O + CCC(O)COC, 1.6
trifluoromethyl: COCC(OC(C)=O)C(F)(F)F, CC(=O)O + COCC(O)C(F)(F)F, 0.9
H: COCCOC(C)=O, CC(=O)O + COCCO, 2.0
acetoxy: COCC(OC(C)=O)OC(C)=O, CC(=O)O + COCC(O)OC(C)=O, -2.3
phenyl: COCC(OC(C)=O)c1ccccc1, CC(=O)O + COCC(O)c1ccccc1, 1.3